Proton affinities (calculated, isolated molecules, 298.15 K, ±0.6 kcal/mol)

**O=C1CC(C2CC2)CN1**

ion formed,atom,proton affinity (kcal/mol)
[OH+]=C1CC(C2CC2)CN1,O,215.5

**COCNC(=O)CCc1ccccc1**

ion formed,atom,proton affinity (kcal/mol)
COCNC(=[OH+])CCc1ccccc1,O,219.4

**CC(=O)c1c(Cl)cccc1-c1ccccc1**

ion formed,atom,proton affinity (kcal/mol)
CC(=[OH+])c1c(Cl)cccc1-c1ccccc1,O,207.3